# Interaction energies (calculated, isolated molecules, molecules kept rigid in the shapes that they have in contact, zero with the same shapes far apart, ±0.4 kJ/mol)

## C=CCBr and methylamine (CN), Br···N

distance (Å): interaction energy (kJ/mol)
3.21: -10.3
3.41: -16.8
3.61: -18.4
3.81: -17.5
4.01: -15.5
4.31: -12.1
4.61: -9.1
5.11: -5.5
5.61: -3.4
6.61: -1.5
7.61: -0.8
9.61: -0.3

## CC(C)C1C=C1 and 2-pyridone (O=c1cccc[nH]1), C···H

1.97: -10.3
2.17: -23.6
2.37: -26.6
2.57: -25.0
2.77: -21.6
3.07: -16.3
3.37: -11.8
3.87: -6.9
4.37: -4.1
5.37: -1.7
6.37: -0.9
8.37: -0.3

## CC/C=C/CCl and 2-pyridone (O=c1cccc[nH]1), Cl···H

2.10: -25.1
2.30: -35.2
2.50: -37.5
2.70: -36.1
2.90: -33.2
3.20: -27.9
3.50: -22.8
4.00: -16.0
4.50: -11.1
5.50: -5.2
6.50: -2.6
8.50: -0.8

## C[C@@H](Br)[S@@](C)=O and N-methylacetamide (CNC(C)=O), O···H

1.56: -16.1
1.76: -32.4
1.96: -36.0
2.16: -34.0
2.36: -30.0
2.66: -23.3
2.96: -17.7
3.46: -11.0
3.96: -6.9
4.96: -3.1
5.96: -1.6
7.96: -0.6

## NC(=S)NCO and methane (C), S···C

3.65: -4.8
3.85: -7.9
4.05: -8.5
4.25: -8.1
4.45: -7.2
4.75: -5.7
5.05: -4.3
5.55: -2.7
6.05: -1.6
7.05: -0.6
8.05: -0.3
10.05: -0.1

## F[C@@H]1C=CCC1 and ethanol (CCO), F···H

1.54: -11.0
1.74: -23.7
1.94: -26.4
2.14: -25.0
2.34: -22.1
2.64: -17.4
2.94: -13.3
3.44: -8.4
3.94: -5.3
4.94: -2.3
5.94: -1.1
7.94: -0.4